Weakest bonds, computed (isolated molecules, 298.15 K, ±0.5 kcal/mol):

| molecule | weakest bond | bond dissociation enthalpy (kcal/mol) |
| --- | --- | --- |
| CSCOC(=O)CN[N+](=O)[O-] | N-N | 49.9 |